House of single atoms of C, C16, computed

Start (Å):
C (-2.97, 0.05, -0.11); C (-1.54, -0.03, -0.01); C (-0.13, -0.03, 0.05); C (1.25, 0.00, 0.03); C (2.71, 0.00, 0.05); C (2.93, 1.09, -0.03); C (3.20, 2.46, -0.01); C (3.03, 3.90, -0.04); C (2.18, 5.06, -0.09); C (1.13, 6.08, 0.01); C (0.06, 7.04, 0.03); C (-0.89, 6.43, -0.00); C (-1.87, 5.38, 0.04); C (-2.94, 4.30, -0.04); C (-3.05, 2.89, 0.04); C (-3.18, 1.39, -0.06)

Relaxed: C16
Energy released: 14.6 eV, ±2%

Relaxed positions (Å):
C (-2.44, 0.63, 0.01); C (-1.45, -0.10, 0.01); C (-0.14, -0.43, 0.01); C (1.08, -0.26, 0.01); C (2.24, 0.44, -0.00); C (2.97, 1.43, -0.01); C (3.30, 2.74, -0.02); C (3.13, 3.96, -0.03); C (2.43, 5.12, -0.03); C (1.44, 5.85, -0.03); C (0.13, 6.18, -0.03); C (-1.08, 6.00, -0.02); C (-2.25, 5.31, -0.02); C (-2.98, 4.32, -0.01); C (-3.31, 3.01, -0.00); C (-3.13, 1.79, 0.00)

* * *

Snake of single atoms of Cl and Na, Na4Cl8

Start (Å):
Cl -0.05 -0.07 -0.02
Cl 1.44 2.17 0.05
Na 3.49 3.47 0.07
Cl 5.35 1.82 0.00
Cl 6.94 -0.52 0.00
Cl 8.37 -2.33 -0.06
Cl 10.53 -3.40 -0.01
Na 12.17 -1.44 0.09
Na 13.73 0.78 0.07
Cl 15.14 2.73 -0.00
Na 17.45 3.31 -0.04
Cl 19.14 1.21 0.04

Relaxed: Na4Cl8
Energy released: 206 kcal/mol, ±2%

Heated to 2200 K, 1.5 ps at each temperature: Na4Cl4 and 2 Cl2 (chlorine)

* * *

Spiral of single atoms of B, B28

Start (Å):
B -1.34 -0.14 0.08
B -1.09 -1.33 -0.08
B 0.17 -2.13 -0.02
B 1.49 -1.80 0.03
B 2.49 -0.82 -0.09
B 2.68 0.53 -0.02
B 2.32 1.97 -0.00
B 1.28 2.88 -0.09
B 0.09 3.35 -0.01
B -1.37 3.18 -0.03
B -2.55 2.65 0.05
B -3.41 1.57 0.02
B -3.97 0.38 -0.00
B -4.07 -1.05 -0.06
B -3.62 -2.37 -0.09
B -2.78 -3.62 0.07
B -1.50 -4.32 -0.06
B -0.19 -4.55 -0.01
B 1.15 -4.71 0.04
B 2.62 -4.27 0.08
B 3.69 -3.47 -0.04
B 4.63 -2.41 0.03
B 5.23 -1.12 0.03
B 5.42 0.27 -0.01
B 5.39 1.64 -0.05
B 4.89 2.93 -0.05
B 3.96 4.04 0.01
B 3.00 5.12 -0.03

Relaxed: B28
Energy released: 3872 kJ/mol, ±2%

Relaxed positions (Å):
B (-2.00, -0.75, 0.02); B (-1.74, -2.20, 0.77); B (-0.24, -2.76, 0.70); B (2.57, -2.68, -0.07); B (2.80, -1.11, -0.43); B (2.96, 0.52, -0.47); B (1.94, 1.82, -0.19); B (0.87, 3.07, 0.06); B (-0.51, 3.29, 1.03); B (0.04, 1.78, 0.92); B (0.10, 0.31, 1.48); B (-0.55, -1.05, 1.06); B (-0.83, 0.50, -0.00); B (-1.92, 0.37, -1.17); B (-2.89, -0.82, -1.42); B (-2.62, -2.21, -0.76); B (-1.59, -3.42, -0.29); B (-0.16, -4.10, -0.45); B (1.16, -3.71, 0.30); B (2.62, -4.16, 0.74); B (3.98, -3.51, 0.41); B (4.17, -2.08, -0.14); B (4.35, -0.47, -0.53); B (4.58, 1.04, -0.74); B (3.50, 2.18, -0.69); B (2.42, 3.37, -0.58); B (1.49, 4.62, -0.27); B (0.10, 4.56, 0.41)

* * *

Spring of single atoms of Al, Cl and H, Al8H7Cl9

Start (Å):
H (1.95, 1.46, 0.36); H (0.58, 2.21, 0.74); Cl (-0.82, 2.18, 0.98); Al (-2.06, 1.31, 1.28); H (-2.36, -0.27, 1.64); Cl (-1.71, -1.58, 1.90); Cl (-0.39, -2.28, 2.10); Al (1.06, -2.03, 2.55); Cl (2.10, -0.90, 2.93); Al (2.33, 0.43, 3.17); Cl (1.67, 1.68, 3.34); H (0.28, 2.26, 3.72); H (-1.22, 1.98, 4.00); Cl (-2.18, 1.05, 4.38); Al (-2.27, -0.58, 4.63); Cl (-1.39, -1.83, 5.00); Al (0.08, -2.42, 5.42); Cl (1.26, -1.80, 5.64); Al (2.21, -0.62, 5.92); H (2.14, 0.87, 6.24); Al (1.34, 1.94, 6.61); Cl (-0.24, 2.40, 6.85); H (-1.52, 1.75, 7.24); Al (-2.20, 0.59, 7.48)

Relaxed: Al6H3Cl6, Al2Cl3 and 2 H2 (hydrogen)
Energy released: 3077 kcal/mol, ±2%

Heated to 2200 K, 1.5 ps at each temperature: 2 AlHCl2, 2 H2 (hydrogen), 5 AlCl and AlH

* * *

Star of single atoms of K, K20

Start (Å):
K -0.93 7.78 -0.00
K -1.82 4.89 -0.00
K -2.88 1.91 0.13
K -3.88 -0.97 -0.02
K -4.66 -3.94 -0.04
K -5.81 -6.87 0.02
K -2.80 -6.14 0.06
K -0.28 -4.23 0.03
K 2.15 -2.55 0.08
K 4.73 -0.67 -0.05
K 7.11 1.13 -0.02
K 9.66 2.99 -0.08
K 4.61 3.34 0.02
K 1.60 3.36 -0.03
K -4.62 3.29 0.11
K -7.73 3.31 -0.02
K -7.30 1.12 0.04
K 2.92 -6.18 -0.02
K 5.36 -7.92 0.01
K 4.82 -4.04 -0.12

Relaxed: K20
Energy released: 415 kcal/mol, ±2%

Relaxed positions (Å):
K (2.36, 5.34, -0.42); K (-2.48, 5.26, -0.76); K (0.07, 2.37, 1.74); K (-3.06, 0.97, -1.44); K (-2.90, -2.66, -3.69); K (-2.94, -5.08, -0.04); K (0.64, -5.55, -2.90); K (-2.20, -1.62, 2.63); K (0.48, -1.58, -1.01); K (2.60, -1.14, 3.02); K (6.84, -0.78, 2.07); K (4.31, 3.02, 3.16); K (4.13, 1.19, -0.98); K (0.49, 2.44, -3.25); K (-4.47, 2.34, 2.51); K (-6.79, 3.02, -1.28); K (-6.09, -1.51, 0.16); K (1.01, -5.18, 1.96); K (3.71, -7.77, -0.59); K (4.53, -3.44, -0.83)

Heated to 2200 K, 1.5 ps at each temperature: K19 and K

* * *

Table of single atoms of C, C22

Start (Å):
C (-3.34, -2.31, 0.04); C (-1.86, -2.25, -0.04); C (-0.14, -2.23, 0.05); C (1.46, -2.20, 0.09); C (3.01, -2.27, 0.01); C (3.44, -0.92, 0.07); C (3.39, 0.74, 0.04); C (3.44, 2.29, 0.04); C (1.91, 2.10, -0.05); C (0.15, 2.20, 0.02); C (-1.51, 2.29, 0.08); C (-2.94, 2.31, 0.03); C (-3.30, 0.92, -0.04); C (-3.52, -0.64, 0.01); C (-3.39, -2.31, -1.67); C (-3.42, -2.30, -3.33); C (-3.28, 2.42, -1.70); C (-3.37, 2.26, -3.45); C (3.38, -2.25, -1.78); C (3.38, -2.19, -3.46); C (3.47, 2.17, -1.66); C (3.39, 2.20, -3.39)

Relaxed: C22
Energy released: 4328 kJ/mol, ±2%